**Molecules in contact (computed, isolated molecules, best geometry found, against the relaxed molecules far apart, from a machine-learned potential, ±0.004 eV)**

pair: interaction energy (eV)
O=CCF with CN(C)C: -0.284